Calculated enthalpies of homolysis of O=Cc1cccc2ccc(C(F)(F)F)cc12 (gas phase, 298.15 K, machine-learned potential, ±0.6 kcal/mol):

bond: radicals formed; enthalpy of homolysis (kcal/mol)
- C-H: O=[C]c1cccc2ccc(C(F)(F)F)cc12 + hydrogen atom ([H]); 90.5
- C-C: formyl radical ([CH]=O) + FC(F)(F)c1ccc2ccc[c]c2c1; 97.9
- C-C: O=Cc1cccc2cc[c]cc12 + F[C](F)F; 110.1
- C-H: O=Cc1cc[c]c2ccc(C(F)(F)F)cc12 + hydrogen atom ([H]); 113.3
- C-H: O=Cc1c[c]cc2ccc(C(F)(F)F)cc12 + hydrogen atom ([H]); 113.4
- C-H: O=Cc1[c]ccc2ccc(C(F)(F)F)cc12 + hydrogen atom ([H]); 113.5
- C-H: O=Cc1cccc2[c]cc(C(F)(F)F)cc12 + hydrogen atom ([H]); 113.7
- C-H: O=Cc1cccc2ccc(C(F)(F)F)[c]c12 + hydrogen atom ([H]); 113.8
- C-H: O=Cc1cccc2c[c]c(C(F)(F)F)cc12 + hydrogen atom ([H]); 114.3
- C-F: O=Cc1cccc2ccc([C](F)F)cc12 + fluorine atom ([F]); 117.3